# Tautomeric equilibria (calculated, gas phase, 298.15 K, from a machine-learned potential, ±0.02 eV)

tautomer A,tautomer B,ΔH (A to B) (eV),ΔG (A to B) (eV)
C=NOC(O)=Cc1ccc(N)cc1,C=NOC(=O)Cc1ccc(N)cc1,-0.760,-0.752
CC(=O)NC(C=C(C)O)OC(C)=O,CC(=O)CC(NC(C)=O)OC(C)=O,-0.490,-0.501
C=C(O)CC(N=C(C)O)OC(=C)O,CC(=O)CC(NC(C)=O)OC(C)=O,-2.138,-2.237
CC(=O)CC(N=C(C)O)OC(C)=O,CC(=O)CC(NC(C)=O)OC(C)=O,-0.503,-0.547
C=C(O)CC(NC(=C)O)OC(=C)O,CC(=O)CC(NC(C)=O)OC(C)=O,-2.733,-2.831
C=C(O)OC1CCCC1CN,CC(=O)OC1CCCC1CN,-1.216,-1.207
COC1(S(C)(=O)=O)CCCCC(=CO)N1,COC1(S(C)(=O)=O)CCCCC(C=O)N1,-0.285,-0.280
C=C(O)OC(C)CP(C)C,CC(=O)OC(C)CP(C)C,-1.163,-1.193
C=CC=C(O)N(C)CC#N,C=CCC(=O)N(C)CC#N,-0.736,-0.748